**Tautomers, calculated (gas phase, 298.15 K, from a machine-learned potential, ±0.5 kcal/mol)**

tautomer A: tautomer B; ΔH (A to B) (kcal/mol); ΔG (A to B) (kcal/mol)
CNc1nncnc1C#N: CN=c1[nH]ncnc1C#N; 11.0; 11.5